Computed proton affinities of CC(=O)OC1CN1CF (gas phase, 298.15 K, ±2 kJ/mol):

ion formed: atom; proton affinity (kJ/mol)
- CC(=O)OC1C[NH+]1CF: N; 882
- CC(=O)[OH+]C1CN1CF: O; 746